Reaction enthalpies from bond strengths (calculated, isolated molecules, 298.15 K, bond dissociation enthalpies in kJ/mol, machine-learned potential, ±1.8 kJ/mol)

pyrrole (c1cc[nH]c1) + methane (C) → Cn1cccc1 + hydrogen ([H][H])
Broken: N-H in pyrrole (c1cc[nH]c1) 397.7, C-H in methane (C) 438.0
Formed: N-C in Cn1cccc1 330.2, H-H in hydrogen ([H][H]) 435.4
ΔH = 835.7 - 765.6 = 70.1 kJ/mol